Bond strengths of ClN1C=CCC1 (calculated, isolated molecules, 298.15 K, some bonds left out, machine-learned potential, ±1.8 kJ/mol)

bond	radicals formed	bond dissociation enthalpy (kJ/mol)
Cl-N	[Cl] (chlorine atom) + C1=C[N]CC1	172
C-H	ClN1C=[C]CC1 + [H] (hydrogen atom)	486
C-H	ClN1[C]=CCC1 + [H] (hydrogen atom)	490